Relaxed molecules: calculated positions (Å); atoms in no particular order

atom x y z
F1 3.475 -0.877 1.237
C2 0.016 0.953 0.455
F3 2.100 -1.578 2.723
F4 -1.552 -0.429 -3.143
H5 1.023 -0.933 0.491
C6 0.922 0.071 0.872
C7 2.696 -0.487 2.245
F8 3.450 0.035 3.189
F9 -1.274 -2.360 -2.242
C10 -1.637 -1.114 -2.006
O11 1.804 0.452 1.863
O12 -0.815 -0.635 -1.048
H13 -0.011 1.940 0.892
H14 -2.591 1.340 -1.769
C15 -1.866 1.548 -1.003
H16 -1.864 2.525 -0.549
F17 -2.914 -1.113 -1.630
C18 -0.960 0.665 -0.579

SMILES: C=C(/C=C/OC(F)(F)F)OC(F)(F)F

---

atom x y z
O1 -0.503 -0.799 1.622
O2 -1.448 0.300 -3.033
N3 -2.246 -0.962 -0.863
C4 2.405 1.029 1.648
O5 -0.961 -0.389 -0.920
H6 0.694 1.728 -2.613
H7 1.312 0.099 -2.751
C8 1.340 0.869 -0.791
H9 2.493 2.066 1.965
H10 3.396 0.578 1.666
C11 1.829 0.948 0.309
H12 -0.269 -0.448 0.748
C13 -1.703 -1.376 1.595
H14 -3.469 -1.858 0.413
C15 0.729 0.763 -2.111
C16 -2.498 -1.392 0.312
O17 -2.188 -1.886 2.567
C18 -0.688 0.226 -2.124
H19 1.774 0.501 2.361

SMILES: CC#CCC(=O)O/N=C\C(=O)O